Electron affinities of radicals (calculated, isolated molecules, 298.15 K, machine-learned potential, ±2 kJ/mol)

radical: anion, electron affinity (kJ/mol)
[CH2]S(=O)(=O)c1ccc(C)cn1: [CH2-]S(=O)(=O)c1ccc(C)cn1, 224.1
Cc1ccc([S])nc1: Cc1ccc([S-])nc1, 241.9